Acidities of NC(=O)CC(O)=CCO (computed, gas phase, 298.15 K, ±0.5 kcal/mol):

{"ion_formed": "NC(=O)CC([O-])=CCO", "atom": "O", "deprotonation_enthalpy_kcal_per_mol": 336.0}
{"ion_formed": "[NH-]C(=O)CC(O)=CCO", "atom": "N", "deprotonation_enthalpy_kcal_per_mol": 340.6}
{"ion_formed": "NC(=O)[CH-]C(O)=CCO", "atom": "C", "deprotonation_enthalpy_kcal_per_mol": 346.0}